Relaxed molecules: calculated positions (bohr); atoms in the order of the SMILES, hydrogens last

## N/C=C/[C@H]1C[C@H]1CF

atom x y z
N1 -0.095 5.656 -0.866
C2 0.716 3.358 0.142
C3 1.210 1.266 -1.185
C4 1.858 -1.202 -0.034
C5 0.874 -1.953 2.520
C6 -0.095 -3.273 0.192
C7 -2.749 -2.776 -0.601
F8 -2.987 -3.084 -3.207
H9 0.221 5.839 -2.735
H10 0.510 7.184 0.085
H11 0.808 3.328 2.187
H12 1.117 1.336 -3.233
H13 3.730 -1.902 -0.481
H14 -0.411 -0.666 3.449
H15 2.098 -2.992 3.774
H16 0.559 -5.181 -0.132
H17 -3.300 -0.845 -0.153
H18 -4.063 -4.094 0.281

Bonds of each atom but hydrogen, with their lengths:
N1: C2 2.637, H9 1.904, H10 1.899
C2: N1 2.637, C3 2.526, H11 2.047
C3: C2 2.526, C4 2.799, H12 2.051
C4: C3 2.799, C5 2.838, C6 2.856, H13 2.048
C5: C4 2.838, C6 2.846, H14 2.042, H15 2.037
C6: C4 2.856, C5 2.846, C7 2.814, H16 2.043
C7: C6 2.814, F8 2.635, H17 2.057, H18 2.060
F8: C7 2.635

Double bond: C2=C3

C2=C3 E: N1 and C4 on opposite sides

## CCC(Cl)Cl

atom x y z
C1 1.696 0.543 1.817
C2 0.793 -0.017 -0.854
C3 -2.051 -0.265 -1.018
Cl4 -3.159 -2.874 0.787
Cl5 -3.022 -0.606 -4.212
H6 1.277 -1.018 3.086
H7 3.727 0.856 1.827
H8 0.790 2.236 2.562
H9 1.634 -1.751 -1.577
H10 1.329 1.511 -2.130
H11 -3.017 1.389 -0.287

Bonds of each atom but hydrogen, with their lengths:
C1: C2 2.875, H6 2.055, H7 2.055, H8 2.060
C2: C1 2.875, C3 2.859, H9 2.058, H10 2.062
C3: C2 2.859, Cl4 3.360, Cl5 3.356, H11 2.050
Cl4: C3 3.360
Cl5: C3 3.356

## C/N=C(/CCl)C[Si](C)(C)C

atom x y z
C1 -2.900 3.347 -3.421
N2 -0.209 3.767 -3.047
C3 1.163 1.896 -2.393
C4 3.925 2.484 -2.054
Cl5 5.838 0.650 -4.169
C6 0.319 -0.754 -1.887
Si7 -0.293 -1.550 1.549
C8 2.650 -1.123 3.453
C9 -1.282 -4.933 1.642
C10 -2.831 0.501 2.889
H11 -3.812 2.539 -1.758
H12 -3.225 2.070 -5.013
H13 -3.797 5.142 -3.848
H14 4.587 2.028 -0.165
H15 4.251 4.460 -2.482
H16 1.777 -2.065 -2.533
H17 -1.398 -1.185 -2.943
H18 4.266 -2.063 2.585
H19 2.390 -1.930 5.333
H20 3.122 0.867 3.703
H21 0.203 -6.163 0.912
H22 -1.697 -5.524 3.573
H23 -2.976 -5.248 0.509
H24 -3.046 0.135 4.907
H25 -2.377 2.501 2.660
H26 -4.654 0.152 1.994

Bonds of each atom but hydrogen, with their lengths:
C1: N2 2.749, H11 2.062, H12 2.067, H13 2.052
N2: C1 2.749, C3 2.411
C3: N2 2.411, C4 2.844, C6 2.827
C4: C3 2.844, Cl5 3.391, H14 2.053, H15 2.048
Cl5: C4 3.391
C6: C3 2.827, Si7 3.580, H16 2.064, H17 2.061
Si7: C6 3.580, C8 3.531, C9 3.526, C10 3.528
C8: Si7 3.531, H18 2.061, H19 2.062, H20 2.060
C9: Si7 3.526, H21 2.062, H22 2.062, H23 2.062
C10: Si7 3.528, H24 2.062, H25 2.064, H26 2.061

Double bond: N2=C3

N2=C3 E: C1 and C4 on opposite sides

## Cc1ccc([C@H]2O[C@H]2CN)cc1

atom x y z
C1 3.619 6.329 0.265
C2 2.525 3.770 -0.295
C3 0.615 3.484 -2.092
C4 -0.362 1.118 -2.660
C5 0.534 -1.033 -1.421
C6 -0.575 -3.539 -2.032
O7 0.314 -5.669 -0.633
C8 -2.252 -4.901 -0.282
C9 -2.956 -3.823 2.242
N10 -5.232 -2.292 1.913
C11 2.443 -0.766 0.367
C12 3.421 1.611 0.915
H13 4.979 6.878 -1.181
H14 4.591 6.339 2.078
H15 2.149 7.770 0.314
H16 -0.110 5.135 -3.060
H17 -1.832 0.933 -4.070
H18 -0.826 -3.913 -4.033
H19 -3.636 -6.170 -1.104
H20 -1.341 -2.795 3.013
H21 -3.390 -5.369 3.531
H22 -4.787 -0.673 0.999
H23 -5.950 -1.790 3.608
H24 3.155 -2.431 1.309
H25 4.907 1.789 2.311

Bonds of each atom but hydrogen, with their lengths:
C1: C2 2.839, H13 2.060, H14 2.057, H15 2.059
C2: C1 2.839, C3 2.638, C12 2.632
C3: C2 2.638, C4 2.622, H16 2.047
C4: C3 2.622, C5 2.639, H17 2.045
C5: C4 2.639, C6 2.808, C11 2.629
C6: C5 2.808, O7 2.699, C8 2.780, H18 2.051
O7: C6 2.699, C8 2.701
C8: C6 2.780, O7 2.701, C9 2.833, H19 2.050
C9: C8 2.833, N10 2.763, H20 2.064, H21 2.059
N10: C9 2.763, H22 1.912, H23 1.908
C11: C5 2.629, C12 2.628, H24 2.041
C12: C2 2.632, C11 2.628, H25 2.047

Aromatic bonds: C2:C3, C2:C12, C3:C4, C4:C5, C5:C11, C11:C12